Electron affinities of radicals (calculated, isolated molecules, 298.15 K, ±0.5 kcal/mol)

{"radical": "[O]C(=O)C(O)C(=O)O", "anion": "O=C([O-])C(O)C(=O)O", "electron_affinity_kcal_per_mol": 111.0}
{"radical": "O=C(O)[C](O)C(=O)O", "anion": "O=C(O)[C-](O)C(=O)O", "electron_affinity_kcal_per_mol": 61.8}
{"radical": "N[C]1CC(S)CCC1=O", "anion": "N[C-]1CC(S)CCC1=O", "electron_affinity_kcal_per_mol": 29.1}
{"radical": "NC1CC([S])CCC1=O", "anion": "NC1CC([S-])CCC1=O", "electron_affinity_kcal_per_mol": 58.9}
{"radical": "NC1CC(S)C[CH]C1=O", "anion": "NC1CC(S)C[CH-]C1=O", "electron_affinity_kcal_per_mol": 48.6}
{"radical": "CC([S])CCC=O", "anion": "CC([S-])CCC=O", "electron_affinity_kcal_per_mol": 55.7}
{"radical": "CC(S)C[CH]C=O", "anion": "CC(S)C[CH-]C=O", "electron_affinity_kcal_per_mol": 46.8}
{"radical": "N#C[CH]NCC#N", "anion": "N#C[CH-]NCC#N", "electron_affinity_kcal_per_mol": 37.9}
{"radical": "N#CC[N]CC#N", "anion": "N#CC[N-]CC#N", "electron_affinity_kcal_per_mol": 55.1}
{"radical": "C=C(C)C(=O)[CH]C(=O)O", "anion": "C=C(C)C(=O)[CH-]C(=O)O", "electron_affinity_kcal_per_mol": 76.3}
{"radical": "C=C(C)C(=O)CC([O])=O", "anion": "C=C(C)C(=O)CC(=O)[O-]", "electron_affinity_kcal_per_mol": 87.4}